Bonds broken and formed, computed (isolated molecules, 298.15 K, bond dissociation enthalpies in kJ/mol, from a machine-learned potential, ±2 kJ/mol)

O=C=CCc1ccc(F)cc1 + hydrogen ([H][H]) → ketene (C=C=O) + Cc1ccc(F)cc1: ΔH -50.1 kJ/mol
  broken: C-C in O=C=CCc1ccc(F)cc1 332.9, H-H in hydrogen ([H][H]) 435.4
  formed: C-H in ketene (C=C=O) 443.3, C-H in Cc1ccc(F)cc1 375.1